Geometry (computed, isolated molecules, Å, at the energy minimum):

**CS(=O)(=O)/C=C/C=C\CCl, C6H9ClO2S**

19
CS(=O)(=O)/C=C/C=C\CCl C6H9ClO2S
C -0.229 -0.957 3.202
S -0.821 0.410 2.254
O 0.229 1.383 2.180
O -2.112 0.767 2.762
C -1.052 -0.272 0.656
C -0.268 0.112 -0.358
C -0.445 -0.367 -1.715
C 0.301 -0.007 -2.772
C 1.432 0.958 -2.753
Cl 2.960 0.108 -3.159
H 0.736 -1.267 2.814
H -0.956 -1.763 3.156
H -0.136 -0.594 4.223
H -1.887 -0.953 0.553
H 0.524 0.815 -0.132
H -1.248 -1.077 -1.874
H 0.085 -0.452 -3.735
H 1.582 1.430 -1.790
H 1.306 1.725 -3.512

Rotational constants (GHz): 2.327, 0.337, 0.321

**CS(=O)(=O)/C=C\C=C/CN, C6H11NO2S**

21
CS(=O)(=O)/C=C\C=C/CN C6H11NO2S
C -1.473 -2.956 0.065
S -0.383 -2.444 1.359
O 0.959 -2.600 0.876
O -0.793 -3.095 2.567
C -0.762 -0.738 1.557
C -0.319 0.261 0.775
C 0.566 0.152 -0.370
C 0.880 1.178 -1.182
C 0.438 2.606 -1.079
N 1.539 3.550 -0.880
H -1.288 -4.018 -0.080
H -2.499 -2.786 0.378
H -1.236 -2.398 -0.837
H -1.425 -0.557 2.391
H -0.671 1.251 1.037
H 1.005 -0.817 -0.560
H 1.564 0.972 -2.000
H -0.277 2.747 -0.271
H -0.077 2.891 -1.998
H 2.087 3.274 -0.075
H 2.166 3.527 -1.674

Rotational constants (GHz): 3.250, 0.450, 0.442

**CS(=O)(=O)/C=C/C=C\CO, C6H10O3S**

20
CS(=O)(=O)/C=C/C=C\CO C6H10O3S
C -2.988 -1.965 -0.107
S -2.565 -0.251 -0.067
O -2.333 0.114 1.300
O -3.535 0.452 -0.854
C -1.039 -0.185 -0.924
C 0.082 0.152 -0.275
C 1.363 0.303 -0.939
C 2.520 0.616 -0.333
C 2.728 0.883 1.124
O 3.350 2.144 1.328
H -2.244 -2.529 0.449
H -3.964 -2.043 0.368
H -3.047 -2.293 -1.141
H -1.092 -0.370 -1.989
H 0.004 0.331 0.790
H 1.368 0.148 -2.011
H 3.411 0.714 -0.941
H 3.423 0.150 1.534
H 1.800 0.809 1.691
H 2.756 2.822 0.998

Rotational constants (GHz): 2.785, 0.431, 0.413